Calculated tautomeric equilibria (gas phase, 298.15 K, ±0.4 kcal/mol)

{"tautomer_a": "CC(=O)ONCC(N)=O", "tautomer_b": "C=C(O)ONC=C(N)O", "delta_h_a_to_b_kcal_per_mol": 45.5, "delta_g_a_to_b_kcal_per_mol": 46.6}
{"tautomer_a": "CC(=O)ONCC(N)=O", "tautomer_b": "CC(=O)ONC=C(N)O", "delta_h_a_to_b_kcal_per_mol": 18.9, "delta_g_a_to_b_kcal_per_mol": 19.1}
{"tautomer_a": "CC(=O)ONCC(N)=O", "tautomer_b": "C=C(O)ONCC(N)=O", "delta_h_a_to_b_kcal_per_mol": 26.2, "delta_g_a_to_b_kcal_per_mol": 26.9}
{"tautomer_a": "CC(=O)ONCC(N)=O", "tautomer_b": "CC(=O)ONCC(=N)O", "delta_h_a_to_b_kcal_per_mol": 16.4, "delta_g_a_to_b_kcal_per_mol": 17.0}
{"tautomer_a": "CC(=O)ONCC1CC1", "tautomer_b": "C=C(O)ONCC1CC1", "delta_h_a_to_b_kcal_per_mol": 24.6, "delta_g_a_to_b_kcal_per_mol": 25.8}
{"tautomer_a": "CC(=O)ONCC1CCC1", "tautomer_b": "C=C(O)ONCC1CCC1", "delta_h_a_to_b_kcal_per_mol": 24.3, "delta_g_a_to_b_kcal_per_mol": 25.2}
{"tautomer_a": "CC(=O)ONCC1CO1", "tautomer_b": "C=C(O)ONCC1CO1", "delta_h_a_to_b_kcal_per_mol": 25.0, "delta_g_a_to_b_kcal_per_mol": 25.1}
{"tautomer_a": "CC(=O)ONCC=O", "tautomer_b": "CC(=O)ONC=CO", "delta_h_a_to_b_kcal_per_mol": 4.4, "delta_g_a_to_b_kcal_per_mol": 4.9}
{"tautomer_a": "CC(=O)ONCC=O", "tautomer_b": "C=C(O)ONC=CO", "delta_h_a_to_b_kcal_per_mol": 32.8, "delta_g_a_to_b_kcal_per_mol": 34.1}
{"tautomer_a": "CC(=O)ONCC=O", "tautomer_b": "C=C(O)ONCC=O", "delta_h_a_to_b_kcal_per_mol": 25.2, "delta_g_a_to_b_kcal_per_mol": 26.2}
{"tautomer_a": "CC(=O)ONCCC(=O)O", "tautomer_b": "C=C(O)ONCC=C(O)O", "delta_h_a_to_b_kcal_per_mol": 47.7, "delta_g_a_to_b_kcal_per_mol": 48.5}
{"tautomer_a": "CC(=O)ONCCC(=O)O", "tautomer_b": "CC(=O)ONCC=C(O)O", "delta_h_a_to_b_kcal_per_mol": 21.6, "delta_g_a_to_b_kcal_per_mol": 21.0}
{"tautomer_a": "CC(=O)ONCCC(=O)O", "tautomer_b": "C=C(O)ONCCC(=O)O", "delta_h_a_to_b_kcal_per_mol": 23.9, "delta_g_a_to_b_kcal_per_mol": 24.1}